Proton affinities (computed, gas phase, 298.15 K, ±0.5 kcal/mol)

CC(=O)C=CCNC(C)=O:

ion formed	atom	proton affinity (kcal/mol)
CC(=O)C=CCNC(C)=[OH+]	O	221.2
CC(=O)NCC=CC(C)=[OH+]	O	211.1

CC(=O)C=CCO:

ion formed	atom	proton affinity (kcal/mol)
CC(=[OH+])C=CCO	O	206.3